## Effects of one substituent, computed (isolated molecules, 298.15 K, ±0.019 eV)

### Bond dissociation enthalpy

substituent: molecule | product | bond dissociation enthalpy (eV)
H: Clc1ccco1 | Clc1c[c]co1 + [H] | 5.203
isopropyl: CC(C)c1ccc(Cl)o1 | CC(C)c1[c]cc(Cl)o1 + [H] | 5.196
methylsulfonyl: CS(=O)(=O)c1ccc(Cl)o1 | CS(=O)(=O)c1[c]cc(Cl)o1 + [H] | 5.126
dimethylamino: CN(C)c1ccc(Cl)o1 | CN(C)c1[c]cc(Cl)o1 + [H] | 5.221
acetyl: CC(=O)c1ccc(Cl)o1 | CC(=O)c1[c]cc(Cl)o1 + [H] | 5.251
aminomethyl: NCc1ccc(Cl)o1 | NCc1[c]cc(Cl)o1 + [H] | 5.198
ethyl: CCc1ccc(Cl)o1 | CCc1[c]cc(Cl)o1 + [H] | 5.196
methyl: Cc1ccc(Cl)o1 | Cc1[c]cc(Cl)o1 + [H] | 5.198
methoxy: COc1ccc(Cl)o1 | COc1[c]cc(Cl)o1 + [H] | 5.244
acetamido: CC(=O)Nc1ccc(Cl)o1 | CC(=O)Nc1[c]cc(Cl)o1 + [H] | 5.278
acetoxy: CC(=O)Oc1ccc(Cl)o1 | CC(=O)Oc1[c]cc(Cl)o1 + [H] | 5.252
fluoro: Fc1ccc(Cl)o1 | Fc1[c]cc(Cl)o1 + [H] | 5.292
methylthio: CSc1ccc(Cl)o1 | CSc1[c]cc(Cl)o1 + [H] | 5.212
vinyl: C=Cc1ccc(Cl)o1 | C=Cc1[c]cc(Cl)o1 + [H] | 5.204
trifluoromethyl: FC(F)(F)c1ccc(Cl)o1 | FC(F)(F)c1[c]cc(Cl)o1 + [H] | 5.257
tert-butyl: CC(C)(C)c1ccc(Cl)o1 | CC(C)(C)c1[c]cc(Cl)o1 + [H] | 5.188
chloro: Clc1ccc(Cl)o1 | Clc1[c]cc(Cl)o1 + [H] | 5.259
cyclopropyl: Clc1ccc(C2CC2)o1 | Clc1c[c]c(C2CC2)o1 + [H] | 5.189
carboxy: O=C(O)c1ccc(Cl)o1 | O=C(O)c1[c]cc(Cl)o1 + [H] | 5.245
phenyl: Clc1ccc(-c2ccccc2)o1 | Clc1c[c]c(-c2ccccc2)o1 + [H] | 5.189
benzyl: Clc1ccc(Cc2ccccc2)o1 | Clc1c[c]c(Cc2ccccc2)o1 + [H] | 5.224
cyano: N#Cc1ccc(Cl)o1 | N#Cc1[c]cc(Cl)o1 + [H] | 5.250
ethynyl: C#Cc1ccc(Cl)o1 | C#Cc1[c]cc(Cl)o1 + [H] | 5.226
nitro: O=[N+]([O-])c1ccc(Cl)o1 | O=[N+]([O-])c1[c]cc(Cl)o1 + [H] | 5.300
formyl: O=Cc1ccc(Cl)o1 | O=Cc1[c]cc(Cl)o1 + [H] | 5.242
mercapto: Sc1ccc(Cl)o1 | Sc1[c]cc(Cl)o1 + [H] | 5.218
methoxycarbonyl: COC(=O)c1ccc(Cl)o1 | COC(=O)c1[c]cc(Cl)o1 + [H] | 5.245
bromo: Clc1ccc(Br)o1 | Clc1c[c]c(Br)o1 + [H] | 5.253
hydroxymethyl: OCc1ccc(Cl)o1 | OCc1[c]cc(Cl)o1 + [H] | 5.207
amino: Nc1ccc(Cl)o1 | Nc1[c]cc(Cl)o1 + [H] | 5.230
carbamoyl: NC(=O)c1ccc(Cl)o1 | NC(=O)c1[c]cc(Cl)o1 + [H] | 5.266

### Deprotonation enthalpy

substituent: molecule | product | deprotonation enthalpy (eV)
isopropyl: CCc1cccc(NC(=O)CC(C)C)c1 | CCc1cccc([N-]C(=O)CC(C)C)c1 | 15.078
methoxycarbonyl: CCc1cccc(NC(=O)CC(=O)OC)c1 | CCc1cccc([N-]C(=O)CC(=O)OC)c1 | 14.990
phenyl: CCc1cccc(NC(=O)Cc2ccccc2)c1 | CCc1cccc([N-]C(=O)Cc2ccccc2)c1 | 15.037
acetamido: CCc1cccc(NC(=O)CNC(C)=O)c1 | CCc1cccc([N-]C(=O)CNC(C)=O)c1 | 14.733
hydroxymethyl: CCc1cccc(NC(=O)CCO)c1 | CCc1cccc([N-]C(=O)CCO)c1 | 14.797
trifluoromethyl: CCc1cccc(NC(=O)CC(F)(F)F)c1 | CCc1cccc([N-]C(=O)CC(F)(F)F)c1 | 14.753
methoxy: CCc1cccc(NC(=O)COC)c1 | CCc1cccc([N-]C(=O)COC)c1 | 15.115
methyl: CCC(=O)Nc1cccc(CC)c1 | CCC(=O)[N-]c1cccc(CC)c1 | 15.132
acetyl: CCc1cccc(NC(=O)CC(C)=O)c1 | CCc1cccc([N-]C(=O)CC(C)=O)c1 | 14.874
chloro: CCc1cccc(NC(=O)CCl)c1 | CCc1cccc([N-]C(=O)CCl)c1 | 14.924
tert-butyl: CCc1cccc(NC(=O)CC(C)(C)C)c1 | CCc1cccc([N-]C(=O)CC(C)(C)C)c1 | 15.061
ethyl: CCCC(=O)Nc1cccc(CC)c1 | CCCC(=O)[N-]c1cccc(CC)c1 | 15.099
bromo: CCc1cccc(NC(=O)CBr)c1 | CCc1cccc([N-]C(=O)CBr)c1 | 14.866
methylsulfonyl: CCc1cccc(NC(=O)CS(C)(=O)=O)c1 | CCc1cccc([N-]C(=O)CS(C)(=O)=O)c1 | 14.637
cyclopropyl: CCc1cccc(NC(=O)CC2CC2)c1 | CCc1cccc([N-]C(=O)CC2CC2)c1 | 15.120
mercapto: CCc1cccc(NC(=O)CS)c1 | CCc1cccc([N-]C(=O)CS)c1 | 14.845
carbamoyl: CCc1cccc(NC(=O)CC(N)=O)c1 | CCc1cccc([N-]C(=O)CC(N)=O)c1 | 14.694
carboxy: CCc1cccc(NC(=O)CC(=O)O)c1 | CCc1cccc([N-]C(=O)CC(=O)O)c1 | 14.335
cyano: CCc1cccc(NC(=O)CC#N)c1 | CCc1cccc([N-]C(=O)CC#N)c1 | 14.668
ethynyl: C#CCC(=O)Nc1cccc(CC)c1 | C#CCC(=O)[N-]c1cccc(CC)c1 | 15.055
hydroxy: CCc1cccc(NC(=O)CO)c1 | CCc1cccc([N-]C(=O)CO)c1 | 14.741
formyl: CCc1cccc(NC(=O)CC=O)c1 | CCc1cccc([N-]C(=O)CC=O)c1 | 14.816
acetoxy: CCc1cccc(NC(=O)COC(C)=O)c1 | CCc1cccc([N-]C(=O)COC(C)=O)c1 | 14.873
nitro: CCc1cccc(NC(=O)C[N+](=O)[O-])c1 | CCc1cccc([N-]C(=O)C[N+](=O)[O-])c1 | 14.563
H: CCc1cccc(NC(C)=O)c1 | CCc1cccc([N-]C(C)=O)c1 | 15.133
aminomethyl: CCc1cccc(NC(=O)CCN)c1 | CCc1cccc([N-]C(=O)CCN)c1 | 15.104
vinyl: C=CCC(=O)Nc1cccc(CC)c1 | C=CCC(=O)[N-]c1cccc(CC)c1 | 15.055
fluoro: CCc1cccc(NC(=O)CF)c1 | CCc1cccc([N-]C(=O)CF)c1 | 15.005
amino: CCc1cccc(NC(=O)CN)c1 | CCc1cccc([N-]C(=O)CN)c1 | 15.079
dimethylamino: CCc1cccc(NC(=O)CN(C)C)c1 | CCc1cccc([N-]C(=O)CN(C)C)c1 | 15.213
methylthio: CCc1cccc(NC(=O)CSC)c1 | CCc1cccc([N-]C(=O)CSC)c1 | 15.034

### Hydrogenation of the C#C bond to C=C with [H][H]

substituent: molecule | product | reaction enthalpy (eV)
hydroxymethyl: CC#CCCO | CC=CCCO | -1.664
methylthio: CC#CCSC | CC=CCSC | -1.753
mercapto: CC#CCS | CC=CCS | -1.769
methylsulfonyl: CC#CCS(C)(=O)=O | CC=CCS(C)(=O)=O | -1.783
cyclopropyl: CC#CCC1CC1 | CC=CCC1CC1 | -1.666
phenyl: CC#CCc1ccccc1 | CC=CCc1ccccc1 | -1.720
nitro: CC#CC[N+](=O)[O-] | CC=CC[N+](=O)[O-] | -1.847
bromo: CC#CCBr | CC=CCBr | -1.791
ethyl: CC#CCCC | CC=CCCC | -1.653
fluoro: CC#CCF | CC=CCF | -1.789
acetyl: CC#CCC(C)=O | CC=CCC(C)=O | -1.686
chloro: CC#CCCl | CC=CCCl | -1.798
H: CC#CC | CC=CC | -1.650
vinyl: C=CCC#CC | C=CCC=CC | -1.670
acetamido: CC#CCNC(C)=O | CC=CCNC(C)=O | -1.738
aminomethyl: CC#CCCN | CC=CCCN | -1.652
acetoxy: CC#CCOC(C)=O | CC=CCOC(C)=O | -1.782
formyl: CC#CCC=O | CC=CCC=O | -1.698
hydroxy: CC#CCO | CC=CCO | -1.756
cyano: CC#CCC#N | CC=CCC#N | -1.827
carbamoyl: CC#CCC(N)=O | CC=CCC(N)=O | -1.656
isopropyl: CC#CCC(C)C | CC=CCC(C)C | -1.648
methoxycarbonyl: CC#CCC(=O)OC | CC=CCC(=O)OC | -1.751
carboxy: CC#CCC(=O)O | CC=CCC(=O)O | -1.756
tert-butyl: CC#CCC(C)(C)C | CC=CCC(C)(C)C | -1.620
dimethylamino: CC#CCN(C)C | CC=CCN(C)C | -1.704
benzyl: CC#CCCc1ccccc1 | CC=CCCc1ccccc1 | -1.664
amino: CC#CCN | CC=CCN | -1.695
methoxy: CC#CCOC | CC=CCOC | -1.739
trifluoromethyl: CC#CCC(F)(F)F | CC=CCC(F)(F)F | -1.757
methyl: CC#CCC | CC=CCC | -1.660